Geometry, computed (isolated molecules, Å, at the energy minimum):

28
C10H16OS
C -2.107 -0.608 -1.291
C 0.055 1.589 0.113
H 0.798 0.452 4.116
H 1.734 2.519 -0.872
H -2.494 -2.822 0.000
H 0.501 1.788 2.981
S 0.067 -0.398 2.067
H 0.186 2.970 -1.542
H 1.988 0.784 2.832
H -1.017 1.489 -0.060
H 0.187 2.295 0.931
H -0.911 -3.404 -0.531
H 1.718 0.277 0.547
H -1.056 -2.634 1.029
C -1.428 -2.605 0.005
H 1.207 1.398 -3.180
H -1.898 0.300 -1.839
H 0.814 -0.934 -2.789
C 0.628 0.221 0.457
C -1.145 -1.290 -0.662
C 0.748 2.125 -1.138
C 0.931 0.796 3.093
O 0.781 -1.686 2.278
H -3.127 -0.965 -1.288
C 0.907 1.070 -2.193
C 0.707 -0.230 -1.973
H 0.925 -1.687 -0.446
C 0.303 -0.811 -0.645
SMILES: C=C(C)[C@H]1C=CCC[C@H]1[S@](C)=O